## Calculated electron affinities of radicals (gas phase, 298.15 K, ±0.8 kcal/mol)

| radical | anion | electron affinity (kcal/mol) |
| --- | --- | --- |
| CC(C)(C[Si](C)(C)C(N)C(C)(C)CN[NH])c1cnc(CCO)o1 | CC(C)(C[Si](C)(C)C(N)C(C)(C)CN[NH-])c1cnc(CCO)o1 | 9.7 |
| CC(C)(C[Si](C)(C)C(N)C(C)(C)C[N]N)c1cnc(CCO)o1 | CC(C)(C[Si](C)(C)C(N)C(C)(C)C[N-]N)c1cnc(CCO)o1 | 20.3 |
| CC(C)(C[Si](C)(C)C([NH])C(C)(C)CNN)c1cnc(CCO)o1 | CC(C)(C[Si](C)(C)C([NH-])C(C)(C)CNN)c1cnc(CCO)o1 | 34.4 |
| CC(C)(Cc1nc(S)cnc1C(C=NO)(CO)[N]O)CC(F)F | CC(C)(Cc1nc(S)cnc1C(C=NO)(CO)[N-]O)CC(F)F | 35.4 |
| CC(C)(Cc1nc(S)cnc1C(C=NO)(CO)N[O])CC(F)F | CC(C)(Cc1nc(S)cnc1C(C=NO)(CO)N[O-])CC(F)F | 42.8 |
| CC(C)(Cc1nc(S)cnc1C(C=N[O])(CO)NO)CC(F)F | CC(C)(Cc1nc(S)cnc1C(C=N[O-])(CO)NO)CC(F)F | 59.7 |
| CC(C)(C[Si](C)(C)C(N)C(C)(C)CNN)c1cnc(CC[O])o1 | CC(C)(C[Si](C)(C)C(N)C(C)(C)CNN)c1cnc(CC[O-])o1 | 70.5 |
| CC(C)(Cc1nc(S)cnc1C(C=NO)(C[O])NO)CC(F)F | CC(C)(Cc1nc(S)cnc1C(C=NO)(C[O-])NO)CC(F)F | 75.2 |
| CC(C)(Cc1nc([S])cnc1C(C=NO)(CO)NO)CC(F)F | CC(C)(Cc1nc([S-])cnc1C(C=NO)(CO)NO)CC(F)F | 77.8 |
| CC(C)(C[Si](C)(C)C)C1([O])Cc2nscc2C(CO)(B(O)O)S1 | CC(C)(C[Si](C)(C)C)C1([O-])Cc2nscc2C(CO)(B(O)O)S1 | 86.1 |
| CC(C)(C[Si](C)(C)C)C1(O)Cc2nscc2C(CO)(B([O])O)S1 | CC(C)(C[Si](C)(C)C)C1(O)Cc2nscc2C(CO)(B([O-])O)S1 | 101.6 |